Tautomeric equilibria, computed (gas phase, 298.15 K, ±0.5 kcal/mol):

tautomer A	tautomer B	ΔH (A to B) (kcal/mol)	ΔG (A to B) (kcal/mol)
OC(CBr)=C(O)Cc1ccccc1	O=C(CBr)C(O)Cc1ccccc1	-5.2	-4.9
O=C(Cc1ccccc1)C(O)CBr	O=C(CBr)C(O)Cc1ccccc1	1.5	1.4
OC(=CBr)C(O)Cc1ccccc1	O=C(CBr)C(O)Cc1ccccc1	-7.9	-7.6
OC(=Cc1ccccc1)C(O)CBr	O=C(CBr)C(O)Cc1ccccc1	-4.8	-4.7
CONc1ncn[nH]1	CONc1nc[nH]n1	1.4	1.5
CON=c1nc[nH][nH]1	CONc1nc[nH]n1	-15.5	-15.7
CON=c1[nH]cn[nH]1	CONc1nc[nH]n1	-6.3	-5.2
CONc1nnc[nH]1	CONc1nc[nH]n1	-5.4	-5.0
COC(=O)CN=C(O)OC	COC(=O)CNC(=O)OC	-18.6	-20.2
COC(=O)NC=C(O)OC	COC(=O)CNC(=O)OC	-23.2	-24.8
COC(O)=CN=C(O)OC	COC(=O)CNC(=O)OC	-40.4	-40.9
OC(O)=COc1cccc(Cl)c1	O=C(O)COc1cccc(Cl)c1	-22.8	-22.2
COC(O)=C1CCCC(=C(O)OC)C1	COC(=O)C1CCCC(C(=O)OC)C1	-56.0	-55.0
COC(=O)C1CCCC(=C(O)OC)C1	COC(=O)C1CCCC(C(=O)OC)C1	-24.4	-25.4
COC(O)=C(N)C(=O)OCO	COC(=O)C(N)C(=O)OCO	-10.9	-11.5
COC(O)C(=N)C(=O)OCO	COC(=O)C(N)C(=O)OCO	-20.8	-21.1
COC(=O)C(=N)C(O)OCO	COC(=O)C(N)C(=O)OCO	-20.9	-21.4
COC(=O)C(N)=C(O)OCO	COC(=O)C(N)C(=O)OCO	-13.8	-13.8
[N-]=[N+]=CC(=O)C=C(O)O	[N-]=[N+]=CC(=O)CC(=O)O	-4.8	-6.1
[N-]=[N+]=CC(O)=CC(=O)O	[N-]=[N+]=CC(=O)CC(=O)O	-0.2	-1.4
COc1cc(C(=N)O)ccc1[N+](=O)[O-]	COc1cc(C(N)=O)ccc1[N+](=O)[O-]	-11.8	-12.2